Computed acidities (isolated molecules, 298.15 K, from a machine-learned potential, ±0.02 eV)

**NNc1coc(Br)n1**

ion formed: atom, deprotonation enthalpy (eV)
N[N-]c1coc(Br)n1: N, 15.557
[NH-]Nc1coc(Br)n1: N, 16.346

**OC1(F)CCC1**

[O-]C1(F)CCC1: O, 15.389

**CC(=O)OCNCCN**

[CH2-]C(=O)OCNCCN: C, 15.941
CC(=O)OCNCC[NH-]: N, 16.817

**ON=CCOC(F)(F)F**

[O-]N=CCOC(F)(F)F: O, 15.165

**Sc1cocc1Cl**

[S-]c1cocc1Cl: S, 14.616

**C#CC1CCN(N)CC1**

[C-]#CC1CCN(N)CC1: C, 16.327
C#CC1CCN([NH-])CC1: N, 16.837